Calculated bonds broken and formed (isolated molecules, 298.15 K, bond dissociation enthalpies in kJ/mol, from a machine-learned potential, ±2 kJ/mol)

NC(=O)CC(N)CCO + O (water) -> NC(=O)CC(O)CCO + N (ammonia): ΔH 2.2 kJ/mol
  broken: C-N in NC(=O)CC(N)CCO 363.2, O-H in O (water) 496.4
  formed: C-O in NC(=O)CC(O)CCO 408.8, N-H in N (ammonia) 448.6

NC(CBr)CC1CC1 + F (hydrogen fluoride) -> NC(CF)CBr + C1CC1 (cyclopropane): ΔH 57.7 kJ/mol
  broken: C-C in NC(CBr)CC1CC1 415.4, F-H in F (hydrogen fluoride) 570.3
  formed: C-F in NC(CF)CBr 473.3, C-H in C1CC1 (cyclopropane) 454.7

NC(CCl)CC1CC1 + C (methane) -> CC(Cl)C(N)CC1CC1 + [H][H] (hydrogen): ΔH 44.0 kJ/mol
  broken: C-H in NC(CCl)CC1CC1 412.9, C-H in C (methane) 438.0
  formed: C-C in CC(Cl)C(N)CC1CC1 371.5, H-H in [H][H] (hydrogen) 435.4